Reaction thermochemistry, calculated (isolated molecules, 298.15 K, machine-learned potential, ±0.03 eV)

{"reaction": "CN(C)CNC(=O)OCS(C)(=O)=O + water (O) → CN(C)CN + CS(=O)(=O)COC(=O)O", "type": "hydrolysis of the C(=O)-N bond", "heat_of_reaction_ev": 0.484}